Geometry and vibrations, calculated (gas phase, Å, at the energy minimum)

**CC(C)[C@@H]1CC[C@H](c2ccc(F)cc2)CC1, C15H21F**

37
CC(C)[C@@H]1CC[C@H](c2ccc(F)cc2)CC1 C15H21F
H -1.145 -1.120 1.299
H -1.420 -1.918 3.664
H -1.199 1.277 -1.660
H -1.038 2.602 0.422
C 2.042 0.677 -2.875
H 0.146 -1.170 3.388
C -0.842 0.812 -0.739
H -2.467 1.596 0.449
H 1.033 1.824 -0.827
H 0.972 2.044 1.696
C 2.255 -1.342 -4.120
C -1.452 -0.431 2.091
H -3.368 -1.378 2.430
H 1.249 -3.066 -3.361
C -1.379 1.564 0.476
H 0.338 -1.845 -1.406
H -1.221 -0.213 -0.743
C 0.656 0.998 1.769
H 3.179 0.490 -4.708
C -2.978 -0.408 2.122
C 1.239 0.036 -1.934
H -3.408 -0.174 1.150
C 0.959 -1.320 -2.120
C 0.690 0.786 -0.747
H -1.214 1.615 2.611
H 2.318 0.294 0.578
H 0.976 -0.826 0.657
C 1.462 -2.018 -3.211
H 2.271 1.727 -2.749
C 1.228 0.235 0.578
F 2.745 -2.011 -5.179
H 1.074 0.616 2.699
C 2.557 -0.002 -3.975
H -3.333 0.337 2.837
C -0.876 0.966 1.795
C -0.925 -0.980 3.415
H -1.122 -0.274 4.225

Frequencies (harmonic, cm-1): 29, 34, 41, 74, 141, 178, 206, 214, 218, 247, 289, 336, 386, 388, 406, 413, 420, 424, 428, 480, 494, 543, 550, 631, 645, 735, 771, 798, 809, 829, 831, 846, 871, 902, 916, 932, 950, 957, 962, 975, 979, 1019, 1034, 1041, 1066, 1091, 1106, 1109, 1119, 1170, 1177, 1195, 1196, 1212, 1226, 1259, 1264, 1288, 1305, 1316, 1323, 1328, 1341, 1354, 1364, 1371, 1379, 1389, 1395, 1404, 1409, 1423, 1451, 1485, 1492, 1493, 1499, 1504, 1511, 1511, 1530, 1552, 1643, 1658, 2997, 3004, 3020, 3024, 3026, 3027, 3029, 3030, 3039, 3073, 3078, 3087, 3089, 3096, 3103, 3118, 3120, 3178, 3178, 3212, 3214
Zero-point energy: 861 kJ/mol
Entropy at 298.15 K (vibrations below 60 cm^-1 counted as 60): 509.3 J/(mol K)
Rotational constants (GHz): 1.275, 0.226, 0.217

**CC(C)[C@@H]1CC[C@@H](c2ccc(N)cc2)CC1, C15H23N**

39
CC(C)[C@@H]1CC[C@@H](c2ccc(N)cc2)CC1 C15H23N
C 0.268 -0.907 -0.799
C -2.413 -3.621 1.455
H 4.364 2.870 -1.802
C -0.288 -1.933 0.182
H -1.030 1.297 0.212
H -0.978 -2.694 2.745
H 0.051 -0.428 2.489
H 0.206 1.774 1.362
H -2.499 -1.004 3.707
C 1.162 2.880 -2.884
H -0.416 1.695 -2.081
H -0.532 -0.572 -1.466
C 1.429 1.320 -1.041
C 0.635 1.943 -2.007
C -0.210 0.916 0.830
H -1.657 -4.176 0.903
H -3.202 -3.336 0.755
H 2.527 4.328 -4.528
H 4.020 4.128 -3.839
C -1.841 -2.383 2.143
C 2.513 3.228 -2.825
H -2.849 -4.297 2.189
C 0.855 0.309 -0.083
C 3.315 2.612 -1.866
C -2.894 -1.803 3.083
N 3.033 4.220 -3.665
H 1.675 -0.044 0.553
H -3.281 -2.577 3.744
C -1.335 -1.344 1.130
H -1.512 0.371 2.443
H -3.734 -1.402 2.512
H -2.197 -1.024 0.528
H 3.419 1.209 -0.258
C 2.775 1.675 -0.994
H 0.534 -2.339 0.784
H 1.031 -1.366 -1.431
H -0.709 -2.767 -0.378
H 0.522 3.350 -3.621
C -0.756 -0.107 1.819

Frequencies (harmonic, cm-1): 29, 41, 49, 65, 142, 157, 198, 199, 222, 246, 259, 260, 271, 367, 381, 387, 394, 411, 416, 460, 463, 491, 501, 542, 586, 652, 652, 742, 776, 795, 820, 828, 840, 856, 872, 910, 913, 928, 947, 964, 969, 970, 990, 1017, 1034, 1052, 1077, 1085, 1103, 1117, 1132, 1143, 1177, 1192, 1198, 1199, 1230, 1248, 1257, 1277, 1301, 1309, 1319, 1321, 1341, 1353, 1355, 1361, 1374, 1378, 1380, 1401, 1404, 1410, 1421, 1472, 1483, 1487, 1493, 1494, 1502, 1505, 1511, 1525, 1558, 1632, 1657, 1675, 2970, 2998, 3000, 3000, 3008, 3017, 3023, 3026, 3030, 3070, 3074, 3084, 3086, 3096, 3102, 3124, 3126, 3162, 3164, 3179, 3182, 3563, 3664
Zero-point energy: 925 kJ/mol
Entropy at 298.15 K (vibrations below 60 cm^-1 counted as 60): 524.3 J/(mol K)
Rotational constants (GHz): 1.859, 0.190, 0.188

**C[C@@H]1CC[C@H](Br)CC1, C7H13Br**

21
C[C@@H]1CC[C@H](Br)CC1 C7H13Br
C -0.164 1.936 -0.100
C 0.039 -2.439 -0.075
H 1.834 -0.679 -1.184
H -1.460 -0.817 1.558
H 0.973 -2.925 -0.359
C 1.103 1.252 -0.582
H -0.164 1.250 1.895
H -1.768 -0.390 -0.117
H 1.830 1.334 0.234
C -1.039 -0.301 0.693
H -0.382 -2.982 0.771
H 0.222 -0.307 -1.774
C 0.882 -0.221 -0.907
H 0.033 2.964 0.189
C 0.263 -0.975 0.267
C -0.831 1.171 1.029
H -0.654 -2.532 -0.912
H 0.963 -0.916 1.110
H -1.771 1.649 1.302
H 1.515 1.786 -1.437
Br -1.424 2.142 -1.602

Frequencies (harmonic, cm-1): 82, 175, 196, 237, 301, 327, 328, 420, 451, 467, 531, 698, 791, 796, 872, 893, 941, 964, 985, 995, 1051, 1100, 1101, 1132, 1139, 1178, 1226, 1238, 1280, 1300, 1336, 1344, 1357, 1381, 1392, 1394, 1410, 1415, 1475, 1487, 1487, 1501, 1505, 1507, 2991, 3011, 3015, 3027, 3030, 3034, 3076, 3079, 3093, 3095, 3102, 3108, 3117
Zero-point energy: 496 kJ/mol
Entropy at 298.15 K (vibrations below 60 cm^-1 counted as 60): 378.6 J/(mol K)
Rotational constants (GHz): 2.532, 0.800, 0.794

**C[C@@H]1CC[C@@H](Br)CC1, C7H13Br**

21
C[C@@H]1CC[C@@H](Br)CC1 C7H13Br
C 0.079 0.149 1.047
H -0.330 -1.794 0.236
C -0.519 -0.157 2.411
H 1.266 -1.655 0.953
H -0.833 0.755 2.918
H 1.418 -1.760 -1.536
Br 0.892 0.313 -3.637
H -1.394 -0.801 2.308
H -1.817 0.295 0.053
H -1.214 1.833 0.646
H 2.023 -0.224 -0.932
C 1.125 -0.837 -1.036
C -0.911 0.902 0.163
H -1.058 1.717 -1.844
C 0.118 -0.082 -1.882
H 0.959 0.787 1.184
H 0.200 -0.670 3.050
C -0.329 1.205 -1.217
H 0.536 1.865 -1.118
H -0.740 -0.713 -2.109
C 0.532 -1.127 0.342

Frequencies (harmonic, cm-1): 87, 191, 222, 228, 244, 259, 314, 405, 432, 466, 520, 723, 798, 800, 882, 900, 939, 976, 986, 1025, 1035, 1080, 1106, 1131, 1157, 1199, 1225, 1247, 1284, 1296, 1329, 1338, 1340, 1378, 1386, 1391, 1407, 1415, 1484, 1491, 1496, 1505, 1507, 1507, 3000, 3010, 3017, 3028, 3039, 3040, 3070, 3073, 3082, 3098, 3101, 3106, 3110
Zero-point energy: 496 kJ/mol
Entropy at 298.15 K (vibrations below 60 cm^-1 counted as 60): 381.1 J/(mol K)
Rotational constants (GHz): 4.239, 0.602, 0.547

**C[C@@H]1CC[C@H](C(F)F)CC1, C8H14F2**

24
C[C@@H]1CC[C@H](C(F)F)CC1 C8H14F2
H 1.763 -0.040 1.378
H -1.465 -0.238 -1.494
H -0.562 1.844 1.911
C -0.484 -0.612 -1.177
H 0.952 -2.064 -1.873
H 0.068 -1.263 -3.171
H -0.911 2.054 -0.461
H 0.550 1.016 -2.144
H -1.148 -0.572 2.238
C 0.048 1.638 -0.144
C -0.135 1.072 1.266
C -1.071 -0.139 1.241
H 0.315 -1.641 0.527
H -0.722 -2.509 -2.202
C -0.638 -1.193 0.226
H 0.761 2.461 -0.127
C 0.478 0.573 -1.149
H -2.068 0.219 0.973
C -0.024 -1.672 -2.165
C 1.193 0.728 1.896
F 1.007 0.301 3.177
H 1.481 0.205 -0.906
F 1.978 1.839 1.967
H -1.365 -2.007 0.212

Frequencies (harmonic, cm-1): 62, 81, 164, 211, 237, 280, 300, 331, 404, 420, 440, 474, 518, 569, 642, 792, 797, 883, 895, 932, 949, 987, 997, 1016, 1057, 1094, 1110, 1121, 1136, 1137, 1182, 1198, 1240, 1273, 1298, 1321, 1336, 1347, 1355, 1378, 1388, 1396, 1398, 1410, 1415, 1460, 1489, 1496, 1500, 1505, 1507, 1511, 2996, 3013, 3018, 3027, 3035, 3036, 3055, 3068, 3070, 3096, 3096, 3099, 3108, 3109
Zero-point energy: 558 kJ/mol
Entropy at 298.15 K (vibrations below 60 cm^-1 counted as 60): 403.9 J/(mol K)
Rotational constants (GHz): 2.293, 0.832, 0.741

**C[C@@H]1CC[C@@H](C2CC2)CC1, C10H18**

28
C[C@@H]1CC[C@@H](C2CC2)CC1 C10H18
C -0.472 2.609 -2.151
H -0.067 -2.661 -1.039
H -0.940 4.134 -0.597
H -0.935 -2.053 1.192
H -1.952 1.855 -0.704
H -1.241 2.975 -2.814
C 0.559 -0.604 1.657
C 0.127 -1.896 0.969
C -0.509 -0.546 -1.069
H -0.377 -0.444 -2.148
H 0.966 0.933 -0.612
H 0.416 2.240 -2.645
H 0.124 1.517 1.626
H 1.629 -0.454 1.476
H 0.713 3.389 -0.441
C -0.293 3.301 -0.825
C 0.912 -3.091 1.486
H 0.793 -3.206 2.563
H 1.330 -1.629 -0.784
H 1.977 -2.965 1.278
H -1.276 0.485 1.390
H 0.434 -0.700 2.738
C 0.267 -1.747 -0.543
H -1.579 -0.703 -0.895
C -0.885 1.923 -0.882
H 0.585 -4.014 1.007
C -0.090 0.749 -0.376
C -0.217 0.602 1.139

Frequencies (harmonic, cm-1): 78, 81, 154, 204, 224, 244, 286, 300, 365, 425, 434, 460, 482, 560, 772, 791, 798, 829, 848, 887, 899, 928, 953, 964, 973, 1008, 1033, 1040, 1049, 1072, 1080, 1095, 1134, 1138, 1152, 1198, 1204, 1214, 1224, 1252, 1273, 1285, 1314, 1328, 1339, 1340, 1379, 1386, 1388, 1407, 1412, 1437, 1473, 1483, 1489, 1494, 1503, 1504, 1506, 1519, 2982, 2993, 3003, 3009, 3010, 3015, 3024, 3060, 3064, 3067, 3070, 3097, 3105, 3137, 3138, 3144, 3223, 3236
Zero-point energy: 685 kJ/mol
Entropy at 298.15 K (vibrations below 60 cm^-1 counted as 60): 407.7 J/(mol K)
Rotational constants (GHz): 3.384, 0.694, 0.614